Calculated reaction thermochemistry (isolated molecules, 298.15 K, ±0.8 kcal/mol)

reaction	type	ΔH (kcal/mol)	Gibbs energy of reaction (kcal/mol)
N#Cc1ccc2cccc(SCCl)c2c1 + hydrogen chloride, Cl → CSc1cccc2ccc(C#N)cc12 + chlorine, ClCl	reverse of the chlorination of a saturated carbon	26.6	25.5
CSc1cccc2cc([N+](=O)[O-])c(C#N)cc12 + water, O → CSc1cccc2ccc(C#N)cc12 + nitric acid, O[N+](=O)[O-]	reverse of the nitration of the aromatic ring with nitric acid	23.7	22.0
hydrogen cyanide, C#N + CSc1cccc2ccc(C)cc12 → CSc1cccc2ccc(C#N)cc12 + methane, C	reverse of the exchange of groups with methane	-8.5	-7.7
CSc1cccc2cc(Cl)c(C#N)cc12 + hydrogen chloride, Cl → CSc1cccc2ccc(C#N)cc12 + chlorine, ClCl	reverse of the chlorination of the aromatic ring	27.1	26.5